Calculated effects of one substituent (isolated molecules, 298.15 K, ±2 kJ/mol):

Bond dissociation enthalpy

| substituent | molecule | product | bond dissociation enthalpy (kJ/mol) |
| --- | --- | --- | --- |
| cyano | N#Cc1cccc(C(=O)NCC(N)=O)c1 | N#Cc1cccc(C([NH])=O)c1 + [CH2]C(N)=O | 390 |
| carboxy | NC(=O)CNC(=O)c1cccc(C(=O)O)c1 | [CH2]C(N)=O + [NH]C(=O)c1cccc(C(=O)O)c1 | 390 |
| ethynyl | C#Cc1cccc(C(=O)NCC(N)=O)c1 | C#Cc1cccc(C([NH])=O)c1 + [CH2]C(N)=O | 389 |
| methoxycarbonyl | COC(=O)c1cccc(C(=O)NCC(N)=O)c1 | COC(=O)c1cccc(C([NH])=O)c1 + [CH2]C(N)=O | 390 |
| methoxy | COc1cccc(C(=O)NCC(N)=O)c1 | COc1cccc(C([NH])=O)c1 + [CH2]C(N)=O | 389 |
| hydroxymethyl | NC(=O)CNC(=O)c1cccc(CO)c1 | [CH2]C(N)=O + [NH]C(=O)c1cccc(CO)c1 | 389 |
| acetyl | CC(=O)c1cccc(C(=O)NCC(N)=O)c1 | CC(=O)c1cccc(C([NH])=O)c1 + [CH2]C(N)=O | 389 |
| hydroxy | NC(=O)CNC(=O)c1cccc(O)c1 | [CH2]C(N)=O + [NH]C(=O)c1cccc(O)c1 | 389 |
| cyclopropyl | NC(=O)CNC(=O)c1cccc(C2CC2)c1 | [CH2]C(N)=O + [NH]C(=O)c1cccc(C2CC2)c1 | 390 |
| formyl | NC(=O)CNC(=O)c1cccc(C=O)c1 | [CH2]C(N)=O + [NH]C(=O)c1cccc(C=O)c1 | 390 |
| acetoxy | CC(=O)Oc1cccc(C(=O)NCC(N)=O)c1 | CC(=O)Oc1cccc(C([NH])=O)c1 + [CH2]C(N)=O | 391 |
| isopropyl | CC(C)c1cccc(C(=O)NCC(N)=O)c1 | CC(C)c1cccc(C([NH])=O)c1 + [CH2]C(N)=O | 389 |
| trifluoromethyl | NC(=O)CNC(=O)c1cccc(C(F)(F)F)c1 | [CH2]C(N)=O + [NH]C(=O)c1cccc(C(F)(F)F)c1 | 389 |
| bromo | NC(=O)CNC(=O)c1cccc(Br)c1 | [CH2]C(N)=O + [NH]C(=O)c1cccc(Br)c1 | 389 |
| acetamido | CC(=O)Nc1cccc(C(=O)NCC(N)=O)c1 | CC(=O)Nc1cccc(C([NH])=O)c1 + [CH2]C(N)=O | 391 |
| H | NC(=O)CNC(=O)c1ccccc1 | [CH2]C(N)=O + [NH]C(=O)c1ccccc1 | 388 |
| mercapto | NC(=O)CNC(=O)c1cccc(S)c1 | [CH2]C(N)=O + [NH]C(=O)c1cccc(S)c1 | 389 |
| fluoro | NC(=O)CNC(=O)c1cccc(F)c1 | [CH2]C(N)=O + [NH]C(=O)c1cccc(F)c1 | 388 |
| aminomethyl | NCc1cccc(C(=O)NCC(N)=O)c1 | [NH]C(=O)c1cccc(CN)c1 + [CH2]C(N)=O | 390 |
| ethyl | CCc1cccc(C(=O)NCC(N)=O)c1 | CCc1cccc(C([NH])=O)c1 + [CH2]C(N)=O | 389 |
| methyl | Cc1cccc(C(=O)NCC(N)=O)c1 | Cc1cccc(C([NH])=O)c1 + [CH2]C(N)=O | 389 |
| chloro | NC(=O)CNC(=O)c1cccc(Cl)c1 | [CH2]C(N)=O + [NH]C(=O)c1cccc(Cl)c1 | 389 |
| carbamoyl | NC(=O)CNC(=O)c1cccc(C(N)=O)c1 | [CH2]C(N)=O + [NH]C(=O)c1cccc(C(N)=O)c1 | 389 |
| methylsulfonyl | CS(=O)(=O)c1cccc(C(=O)NCC(N)=O)c1 | CS(=O)(=O)c1cccc(C([NH])=O)c1 + [CH2]C(N)=O | 390 |
| vinyl | C=Cc1cccc(C(=O)NCC(N)=O)c1 | C=Cc1cccc(C([NH])=O)c1 + [CH2]C(N)=O | 389 |
| dimethylamino | CN(C)c1cccc(C(=O)NCC(N)=O)c1 | CN(C)c1cccc(C([NH])=O)c1 + [CH2]C(N)=O | 390 |
| tert-butyl | CC(C)(C)c1cccc(C(=O)NCC(N)=O)c1 | CC(C)(C)c1cccc(C([NH])=O)c1 + [CH2]C(N)=O | 389 |
| methylthio | CSc1cccc(C(=O)NCC(N)=O)c1 | CSc1cccc(C([NH])=O)c1 + [CH2]C(N)=O | 389 |
| amino | NC(=O)CNC(=O)c1cccc(N)c1 | [CH2]C(N)=O + [NH]C(=O)c1cccc(N)c1 | 390 |
| nitro | NC(=O)CNC(=O)c1cccc([N+](=O)[O-])c1 | [CH2]C(N)=O + [NH]C(=O)c1cccc([N+](=O)[O-])c1 | 390 |

| substituent | molecule | product | bond dissociation enthalpy (kJ/mol) |
| --- | --- | --- | --- |
| hydroxymethyl | CCN1CCOC(CO)C1 | CCN1[CH]COC(CO)C1 + [H] | 389 |
| ethynyl | C#CC1CN(CC)CCO1 | C#CC1CN(CC)[CH]CO1 + [H] | 390 |
| vinyl | C=CC1CN(CC)CCO1 | C=CC1CN(CC)[CH]CO1 + [H] | 391 |
| chloro | CCN1CCOC(Cl)C1 | CCN1[CH]COC(Cl)C1 + [H] | 389 |
| carboxy | CCN1CCOC(C(=O)O)C1 | CCN1[CH]COC(C(=O)O)C1 + [H] | 390 |
| trifluoromethyl | CCN1CCOC(C(F)(F)F)C1 | CCN1[CH]COC(C(F)(F)F)C1 + [H] | 391 |
| acetoxy | CCN1CCOC(OC(C)=O)C1 | CCN1[CH]COC(OC(C)=O)C1 + [H] | 390 |
| ethyl | CCC1CN(CC)CCO1 | CCC1CN(CC)[CH]CO1 + [H] | 389 |
| dimethylamino | CCN1CCOC(N(C)C)C1 | CCN1[CH]COC(N(C)C)C1 + [H] | 390 |
| amino | CCN1CCOC(N)C1 | CCN1[CH]COC(N)C1 + [H] | 389 |
| methoxycarbonyl | CCN1CCOC(C(=O)OC)C1 | CCN1[CH]COC(C(=O)OC)C1 + [H] | 393 |
| nitro | CCN1CCOC([N+](=O)[O-])C1 | CCN1[CH]COC([N+](=O)[O-])C1 + [H] | 402 |
| bromo | CCN1CCOC(Br)C1 | CCN1[CH]COC(Br)C1 + [H] | 388 |
| formyl | CCN1CCOC(C=O)C1 | CCN1[CH]COC(C=O)C1 + [H] | 390 |
| mercapto | CCN1CCOC(S)C1 | CCN1[CH]COC(S)C1 + [H] | 392 |
| cyclopropyl | CCN1CCOC(C2CC2)C1 | CCN1[CH]COC(C2CC2)C1 + [H] | 389 |
| methylsulfonyl | CCN1CCOC(S(C)(=O)=O)C1 | CCN1[CH]COC(S(C)(=O)=O)C1 + [H] | 391 |
| tert-butyl | CCN1CCOC(C(C)(C)C)C1 | CCN1[CH]COC(C(C)(C)C)C1 + [H] | 389 |
| hydroxy | CCN1CCOC(O)C1 | CCN1[CH]COC(O)C1 + [H] | 394 |
| cyano | CCN1CCOC(C#N)C1 | CCN1[CH]COC(C#N)C1 + [H] | 391 |
| benzyl | CCN1CCOC(Cc2ccccc2)C1 | CCN1[CH]COC(Cc2ccccc2)C1 + [H] | 390 |
| acetyl | CCN1CCOC(C(C)=O)C1 | CCN1[CH]COC(C(C)=O)C1 + [H] | 389 |
| methoxy | CCN1CCOC(OC)C1 | CCN1[CH]COC(OC)C1 + [H] | 389 |
| methyl | CCN1CCOC(C)C1 | CCN1[CH]COC(C)C1 + [H] | 389 |
| H | CCN1CCOCC1 | CCN1[CH]COCC1 + [H] | 390 |
| carbamoyl | CCN1CCOC(C(N)=O)C1 | CCN1[CH]COC(C(N)=O)C1 + [H] | 389 |
| phenyl | CCN1CCOC(c2ccccc2)C1 | CCN1[CH]COC(c2ccccc2)C1 + [H] | 389 |
| aminomethyl | CCN1CCOC(CN)C1 | CCN1[CH]COC(CN)C1 + [H] | 390 |
| isopropyl | CCN1CCOC(C(C)C)C1 | CCN1[CH]COC(C(C)C)C1 + [H] | 389 |
| methylthio | CCN1CCOC(SC)C1 | CCN1[CH]COC(SC)C1 + [H] | 391 |

Deprotonation enthalpy

| substituent | molecule | product | deprotonation enthalpy (kJ/mol) |
| --- | --- | --- | --- |
| bromo | OCCC(O)CBr | [O-]C(CBr)CCO | 1463 |
| H | CC(O)CCO | CC([O-])CCO | 1505 |
| dimethylamino | CN(C)CC(O)CCO | CN(C)CC([O-])CCO | 1513 |
| acetoxy | CC(=O)OCC(O)CCO | CC(=O)OCC([O-])CCO | 1484 |
| amino | NCC(O)CCO | NCC([O-])CCO | 1503 |
| methoxycarbonyl | COC(=O)CC(O)CCO | COC(=O)CC([O-])CCO | 1491 |
| cyclobutyl | OCCC(O)CC1CCC1 | [O-]C(CCO)CC1CCC1 | 1491 |